Relaxed molecules: calculated positions (Å); atoms in the order of the SMILES, hydrogens last

# O=[N+]([O-])/C=C\CF

{"atoms": ["O", "N", "O", "C", "C", "C", "F", "H", "H", "H", "H"],
 "positions": [[-0.766, -1.7, -0.128], [-1.408, -0.859, 0.493], [-2.493, -1.052, 1.023], [-0.852, 0.472, 0.617], [0.321, 0.803, 0.085], [1.263, -0.045, -0.705], [2.353, 0.737, -1.048], [-1.488, 1.133, 1.179], [0.649, 1.824, 0.235], [1.617, -0.898, -0.13], [0.803, -0.414, -1.62]]}

Double bonds: O1=N2, C4=C5

C4=C5 Z: N2 and C6 on the same side

# O=C(CF)C[C@@H](O)S

{"atoms": ["O", "C", "C", "F", "C", "C", "O", "S", "H", "H", "H", "H", "H", "H", "H"],
 "positions": [[0.544, 0.033, -1.513], [-0.336, -0.258, -0.729], [-1.659, -0.737, -1.288], [-2.543, -1.082, -0.287], [-0.184, -0.188, 0.765], [1.136, 0.425, 1.22], [2.237, -0.294, 0.742], [1.22, 2.223, 0.907], [-2.096, 0.062, -1.887], [-1.481, -1.606, -1.92], [-0.253, -1.215, 1.136], [-1.035, 0.348, 1.182], [1.185, 0.368, 2.306], [2.218, -0.225, -0.218], [1.05, 2.146, -0.418]]}

Double bond: O1=C2

C6 [C@@H]: H13, O7, S8 clockwise seen from C5

# C=CS(=O)(=O)CCc1ccco1

{"atoms": ["C", "C", "S", "O", "O", "C", "C", "C", "C", "C", "C", "O", "H", "H", "H", "H", "H", "H", "H", "H", "H", "H"],
 "positions": [[-0.811, 1.72, -2.212], [-0.059, 1.231, -1.231], [-0.021, 2.05, 0.327], [1.353, 2.149, 0.733], [-0.84, 3.224, 0.233], [-0.842, 0.943, 1.457], [0.013, -0.241, 1.898], [0.328, -1.183, 0.795], [1.488, -1.63, 0.254], [1.123, -2.491, -0.833], [-0.231, -2.496, -0.867], [-0.736, -1.706, 0.12], [-1.425, 2.593, -2.049], [-0.806, 1.258, -3.189], [0.591, 0.372, -1.321], [-1.079, 1.589, 2.303], [-1.773, 0.635, 0.984], [0.95, 0.126, 2.312], [-0.524, -0.764, 2.692], [2.478, -1.361, 0.58], [1.778, -3.028, -1.494], [-0.953, -2.989, -1.491]]}

Double bonds: C1=C2, S3=O4, S3=O5
Aromatic bonds: C8:C9, C8:O12, C9:C10, C10:C11, C11:O12

# CC(=O)OC/C=C/C(=O)OO

{"atoms": ["C", "C", "O", "O", "C", "C", "C", "C", "O", "O", "O", "H", "H", "H", "H", "H", "H", "H", "H"],
 "positions": [[1.864, 0.073, -3.0], [2.095, 0.587, -1.613], [3.065, 1.185, -1.23], [1.051, 0.288, -0.808], [1.194, 0.735, 0.538], [-0.01, 0.351, 1.316], [-1.071, -0.287, 0.824], [-2.196, -0.603, 1.716], [-2.293, -0.363, 2.897], [-3.172, -1.23, 1.03], [-4.27, -1.54, 1.898], [1.749, -1.009, -2.974], [2.704, 0.345, -3.629], [0.944, 0.494, -3.4], [2.092, 0.297, 0.979], [1.331, 1.817, 0.555], [-0.006, 0.623, 2.366], [-1.144, -0.586, -0.21], [-3.927, -1.177, 2.743]]}

Double bonds: C2=O3, C6=C7, C8=O9

C6=C7 E: C5 and C8 on opposite sides

# O=[N+]([O-])c1ccc([C@@H]2N[C@H]2c2ccccc2)cc1

{"atoms": ["O", "N", "O", "C", "C", "C", "C", "C", "N", "C", "C", "C", "C", "C", "C", "C", "C", "C", "H", "H", "H", "H", "H", "H", "H", "H", "H", "H", "H", "H"],
 "positions": [[0.686, -1.056, -6.118], [0.566, 0.015, -5.543], [0.378, 1.087, -6.103], [0.653, 0.018, -4.079], [0.521, 1.222, -3.405], [0.608, 1.213, -2.02], [0.822, 0.022, -1.325], [0.873, 0.04, 0.156], [1.334, -1.177, 0.827], [-0.07, -0.783, 0.972], [-0.6, -0.275, 2.261], [-1.917, -0.562, 2.616], [-2.45, -0.091, 3.81], [-1.668, 0.672, 4.67], [-0.351, 0.959, 4.327], [0.179, 0.489, 3.133], [0.955, -1.172, -2.034], [0.871, -1.182, -3.418], [0.357, 2.131, -3.96], [0.508, 2.141, -1.474], [1.144, 0.992, 0.596], [1.843, -0.939, 1.671], [-0.748, -1.424, 0.421], [-2.527, -1.159, 1.951], [-3.474, -0.321, 4.07], [-2.08, 1.038, 5.599], [0.265, 1.55, 4.99], [1.205, 0.729, 2.883], [1.142, -2.086, -1.489], [0.976, -2.092, -3.987]]}

Double bond: O1=N2
Aromatic bonds: C4:C5, C4:C18, C5:C6, C6:C7, C7:C17, C11:C12, C11:C16, C12:C13, C13:C14, C14:C15, C15:C16, C17:C18

# COC(S)(CNC(C)=O)OC

{"atoms": ["C", "O", "C", "S", "C", "N", "C", "C", "O", "O", "C", "H", "H", "H", "H", "H", "H", "H", "H", "H", "H", "H", "H", "H"],
 "positions": [[0.023, -2.178, 0.524], [-0.683, -1.181, -0.213], [0.051, -0.419, -1.113], [0.746, -1.456, -2.49], [1.247, 0.315, -0.503], [0.821, 1.266, 0.489], [1.005, 1.053, 1.82], [0.306, 2.037, 2.724], [1.679, 0.135, 2.255], [-0.789, 0.581, -1.582], [-1.993, 0.145, -2.197], [-0.737, -2.728, 1.069], [0.723, -1.728, 1.226], [0.552, -2.854, -0.149], [-0.274, -2.32, -2.514], [1.772, 0.819, -1.314], [1.926, -0.386, -0.027], [0.136, 1.943, 0.204], [-0.66, 1.621, 3.007], [0.899, 2.168, 3.624], [0.145, 3.0, 2.244], [-2.533, 1.047, -2.465], [-2.588, -0.455, -1.513], [-1.772, -0.425, -3.101]]}

Double bond: C7=O9

# C=C[C@@H](N/C=C/C(N)=O)C(F)(F)F

{"atoms": ["C", "C", "C", "N", "C", "C", "C", "N", "O", "C", "F", "F", "F", "H", "H", "H", "H", "H", "H", "H", "H", "H"],
 "positions": [[-0.892, -2.916, -1.31], [-0.461, -1.808, -1.907], [0.076, -0.608, -1.173], [0.464, -0.91, 0.169], [0.299, -0.078, 1.236], [-0.231, 1.157, 1.254], [-0.354, 1.826, 2.561], [-0.873, 3.093, 2.511], [-0.052, 1.306, 3.623], [1.237, 0.005, -1.953], [0.852, 0.351, -3.188], [2.254, -0.852, -2.071], [1.7, 1.101, -1.355], [-0.881, -3.026, -0.235], [-1.282, -3.736, -1.893], [-0.505, -1.72, -2.985], [-0.696, 0.166, -1.144], [0.982, -1.758, 0.311], [0.621, -0.491, 2.183], [-0.543, 1.679, 0.362], [-0.893, 3.593, 1.642], [-0.821, 3.627, 3.359]]}

Double bonds: C1=C2, C5=C6, C7=O9

C3 [C@@H]: H17, N4, C10 clockwise seen from C2
C5=C6 E: N4 and C7 on opposite sides

# O=C(CO)[C@@H](O)CO

{"atoms": ["O", "C", "C", "O", "C", "O", "C", "O", "H", "H", "H", "H", "H", "H", "H", "H"],
 "positions": [[1.88, -0.042, 0.585], [0.696, -0.28, 0.459], [0.221, -1.692, 0.247], [1.254, -2.614, 0.436], [-0.314, 0.849, 0.525], [0.351, 2.085, 0.505], [-1.287, 0.808, -0.639], [-0.597, 0.841, -1.868], [-0.178, -1.745, -0.772], [-0.602, -1.904, 0.935], [2.069, -2.102, 0.485], [-0.873, 0.724, 1.463], [1.285, 1.892, 0.662], [-1.973, 1.652, -0.54], [-1.871, -0.111, -0.623], [-0.061, 1.639, -1.862]]}

Double bond: O1=C2

C5 [C@@H]: H12, O6, C7 clockwise seen from C2